**Calculated conformers (gas phase, atoms numbered as in the SMILES, hydrogens last, ±0.4 kJ/mol)**

**c1c(O[C@H]2CC[C@@H]3NCCC[C@@H]3S2)nnc2c1CCN2**

conformer	shape	relative energy (kJ/mol)
1	C1-C2-O3-C4 173°; C2-O3-C4-C5 165°	0.00
2	C1-C2-O3-C4 170°; C2-O3-C4-C5 162°	0.32
3	C1-C2-O3-C4 168°; C2-O3-C4-C5 161°	1.12
4	C1-C2-O3-C4 -179°; C2-O3-C4-C5 81°	3.35
5	C1-C2-O3-C4 177°; C2-O3-C4-C5 81°	5.80

**c1c(O[C@H]2CCN2)[nH]c2nnc3c(c12)CCCC3**

conformer	shape	relative energy (kJ/mol)
1	C1-C2-O3-C4 136°; C2-O3-C4-C5 -45°; hydrogen bond N8-H···N7 2.17 Å	0.00
2	C1-C2-O3-C4 -2°; C2-O3-C4-C5 -179°	4.18
3	C1-C2-O3-C4 -3°; C2-O3-C4-C5 79°	5.75
4	C1-C2-O3-C4 -27°; C2-O3-C4-C5 -49°	8.26
5	C1-C2-O3-C4 0°; C2-O3-C4-C5 -172°	15.95

**c1c2c(nc3c1OCC3)CCCC2**

conformer	shape	relative energy (kJ/mol)
1	differs in other angles	0.00
2	differs in other angles	11.56

**c1c2c(nn1C[C@]13CCCC[C@H]1CCNC3)OC2**

conformer	shape	relative energy (kJ/mol)
1	N4-N5-C6-C7 86°; N5-C6-C7-C8 -60°; C6 on C7 axial; C16 on C7 equatorial; C13 on C12 axial; C6 on C7 equatorial; C8 on C7 axial; C11 on C12 equatorial	0.00
2	N4-N5-C6-C7 -87°; N5-C6-C7-C8 177°; C6 on C7 axial; C16 on C7 equatorial; C13 on C12 axial; C6 on C7 equatorial; C8 on C7 axial; C11 on C12 equatorial	0.88
3	N4-N5-C6-C7 88°; N5-C6-C7-C8 180°; C6 on C7 axial; C16 on C7 equatorial; C13 on C12 axial; C6 on C7 equatorial; C8 on C7 axial; C11 on C12 equatorial	1.69
4	N4-N5-C6-C7 -83°; N5-C6-C7-C8 39°; C6 on C7 axial; C16 on C7 equatorial; C13 on C12 axial; C6 on C7 equatorial; C8 on C7 axial; C11 on C12 equatorial	14.48
5	N4-N5-C6-C7 -88°; N5-C6-C7-C8 89°; C6 on C7 axial; C16 on C7 equatorial; C13 on C12 axial; C6 on C7 equatorial; C8 on C7 axial; C11 on C12 equatorial	15.02

**c1c2c(nn1C[C@]13CCCC[C@@H]1CCNC3)OC2**

conformer	shape	relative energy (kJ/mol)
1	N4-N5-C6-C7 84°; N5-C6-C7-C8 -63°; C6 on C7 axial; C16 on C7 equatorial; C13 on C12 equatorial; C6 on C7 axial; C8 on C7 equatorial; C11 on C12 equatorial	0.00
2	N4-N5-C6-C7 -88°; N5-C6-C7-C8 -69°; C6 on C7 axial; C16 on C7 equatorial; C13 on C12 equatorial; C6 on C7 axial; C8 on C7 equatorial; C11 on C12 equatorial	6.29
3	N4-N5-C6-C7 68°; N5-C6-C7-C8 -76°; C6 on C7 axial; C16 on C7 equatorial; C13 on C12 equatorial; C6 on C7 axial; C8 on C7 equatorial; C11 on C12 equatorial	13.70
4	N4-N5-C6-C7 77°; N5-C6-C7-C8 168°; C6 on C7 axial; C16 on C7 equatorial; C13 on C12 equatorial; C6 on C7 axial; C8 on C7 equatorial; C11 on C12 equatorial; hydrogen bond N15-H···N4 2.11 Å	17.33

**c1c[nH]c(C[C@@]23CCCC[C@@H]2CCCC3)c1**

conformer	shape	relative energy (kJ/mol)
1	N3-C4-C5-C6 88°; C4-C5-C6-C7 -58°	0.00
2	N3-C4-C5-C6 85°; C4-C5-C6-C7 66°	0.65
3	N3-C4-C5-C6 -95°; C4-C5-C6-C7 62°	2.41
4	N3-C4-C5-C6 -91°; C4-C5-C6-C7 -176°	12.27
5	N3-C4-C5-C6 -90°; C4-C5-C6-C7 59°	13.36